Relaxed molecules, computed positions (pm). Atoms in the order of the SMILES, hydrogens last

N1: at (0.3, 273.5, -61.0)
C2: at (100.1, 186.2, 0.2)
C3: at (35.2, 67.4, 69.8)
C4: at (-14.3, -41.6, -24.2)
N5: at (-119.9, 8.3, -112.6)
C6: at (-58.1, -162.4, 54.2)
C7: at (27.7, -279.6, 69.0)
O8: at (-81.5, -280.1, -23.6)
H9: at (-47.0, 222.7, -134.7)
H10: at (45.3, 353.8, -102.8)
H11: at (174.7, 148.2, -70.8)
H12: at (154.1, 244.8, 74.8)
H13: at (107.9, 22.2, 137.7)
H14: at (-48.1, 103.7, 131.0)
H15: at (68.4, -73.0, -88.6)
H16: at (-155.3, -68.5, -168.2)
H17: at (-197.3, 42.9, -57.2)
H18: at (-134.0, -144.5, 129.9)
H19: at (15.6, -345.3, 154.1)
H20: at (125.8, -278.6, 23.2)

SMILES: NCC[C@H](N)[C@@H]1CO1


C1: at (44.5, 172.7, -123.9)
O2: at (-26.0, 119.8, -12.6)
C3: at (28.7, 1.8, 39.6)
N4: at (168.4, 14.9, 68.3)
C5: at (-50.3, -16.4, 168.9)
Cl6: at (-13.4, -171.1, 248.0)
O7: at (13.3, -104.6, -51.4)
C8: at (-120.4, -135.0, -87.9)
H9: at (-14.2, 256.5, -160.0)
H10: at (143.1, 207.8, -93.9)
H11: at (54.1, 98.3, -203.2)
H12: at (194.3, -56.9, 134.9)
H13: at (221.1, -4.4, -16.0)
H14: at (-156.7, -13.8, 148.0)
H15: at (-24.3, 63.6, 237.2)
H16: at (-173.0, -184.9, -6.3)
H17: at (-174.8, -45.3, -117.2)
H18: at (-114.3, -203.0, -172.3)

SMILES: COC(N)(CCl)OC


C1: at (369.9, -94.4, 207.1)
C2: at (247.3, -173.9, 175.3)
O3: at (218.3, -280.5, 224.4)
O4: at (171.2, -112.8, 82.8)
C5: at (49.8, -182.5, 50.5)
O6: at (77.0, -303.4, -12.2)
C7: at (-26.9, -95.7, -47.6)
O8: at (-139.5, -168.9, -92.5)
C9: at (-73.4, 33.0, 17.6)
C10: at (-132.0, 142.2, -73.5)
C11: at (-33.6, 179.0, -184.4)
C12: at (-265.0, 99.8, -135.4)
C13: at (-155.6, 265.2, 14.1)
H14: at (430.9, -84.9, 117.5)
H15: at (341.6, 5.8, 238.6)
H16: at (426.1, -144.3, 285.3)
H17: at (-5.8, -197.7, 143.2)
H18: at (110.3, -363.1, 55.6)
H19: at (41.2, -74.9, -130.8)
H20: at (-107.4, -256.2, -117.1)
H21: at (12.5, 75.8, 69.9)
H22: at (-147.7, 6.6, 93.5)
H23: at (-18.7, 96.5, -254.1)
H24: at (63.6, 207.0, -143.2)
H25: at (-71.8, 263.7, -241.3)
H26: at (-336.3, 71.0, -58.0)
H27: at (-307.8, 183.2, -191.5)
H28: at (-252.9, 15.1, -202.3)
H29: at (-62.1, 300.8, 57.7)
H30: at (-198.7, 346.4, -44.6)
H31: at (-224.4, 242.2, 95.6)

SMILES: CC(=O)O[C@H](O)[C@@H](O)CC(C)(C)C


O1: at (70.0, -82.3, 136.9)
C2: at (52.3, -112.2, 20.6)
C3: at (152.2, -190.4, -59.0)
S4: at (250.5, -68.4, -151.1)
C5: at (-74.4, -65.8, -54.2)
O6: at (-92.9, -107.7, -166.3)
C7: at (-167.3, 25.4, 19.1)
B8: at (-107.3, 170.3, 48.1)
O9: at (-1.8, 191.2, 130.8)
O10: at (-167.7, 276.1, -11.7)
H11: at (103.4, -251.5, -134.2)
H12: at (215.1, -250.0, 6.3)
H13: at (309.9, -15.6, -43.5)
H14: at (-259.0, 33.0, -38.5)
H15: at (-188.4, -19.8, 116.4)
H16: at (32.0, 108.7, 167.2)
H17: at (-126.3, 359.0, 13.0)

SMILES: O=C(CS)C(=O)CB(O)O